## Bonds broken and formed, computed (isolated molecules, 298.15 K, bond dissociation enthalpies in kJ/mol, from a machine-learned potential, ±2 kJ/mol)

CC(C)C1CCC(=O)C(C(C)(C)C)C1 + C (methane) -> CC(C)C (isobutane) + CC(C)(C)C1CCCCC1=O: ΔH 12.2 kJ/mol
  broken: C-C in CC(C)C1CCC(=O)C(C(C)(C)C)C1 358.9, C-H in C (methane) 438.0
  formed: C-C in CC(C)C (isobutane) 369.2, C-H in CC(C)(C)C1CCCCC1=O 415.5

CC(C)C1CCC(=O)C(C(C)C)C1 + C (methane) -> CC (ethane) + CCC1CC(C(C)C)CCC1=O: ΔH 13.4 kJ/mol
  broken: C-C in CC(C)C1CCC(=O)C(C(C)C)C1 365.5, C-H in C (methane) 438.0
  formed: C-C in CC (ethane) 376.5, C-H in CCC1CC(C(C)C)CCC1=O 413.6

CC(C)C1CCC(=O)C(CN)C1 + BrBr (bromine) -> NCBr + CC(C)C1CCC(=O)C(Br)C1: ΔH -35.9 kJ/mol
  broken: C-C in CC(C)C1CCC(=O)C(CN)C1 314.4, Br-Br in BrBr (bromine) 192.5
  formed: C-Br in NCBr 285.1, C-Br in CC(C)C1CCC(=O)C(Br)C1 257.7